Distorted molecules: computed positions (Å) and forces (eV/Å, ±0.009); atoms in the order of the SMILES, hydrogens last

CC(=O)CCC(=O)C(=O)CO:

Energy above the relaxed shape: 1.03 eV

atom x y z Fx Fy Fz
C1 -1.95 1.58 -2.02 1.36 3.61 -0.13
C2 -1.20 0.79 -0.98 0.21 0.41 0.05
O3 -0.34 1.29 -0.28 -0.01 -0.10 0.03
C4 -1.54 -0.68 -0.86 -0.05 -0.01 -0.05
C5 -0.88 -1.28 0.37 -0.03 0.03 0.02
C6 0.62 -1.10 0.27 0.04 0.02 0.01
O7 1.27 -1.44 -0.69 -0.01 -0.01 -0.01
C8 1.33 -0.46 1.46 0.00 0.00 0.02
O9 0.83 -0.46 2.57 0.00 0.00 -0.01
C10 2.68 0.14 1.21 0.00 0.01 0.01
O11 3.25 0.64 2.39 -0.01 -0.01 -0.02
H12 -1.45 2.90 -2.07 -1.65 -4.38 0.16
H13 -1.85 1.11 -2.99 0.10 0.22 -0.06
H14 -3.01 1.60 -1.77 0.05 0.25 0.01
H15 -2.62 -0.80 -0.84 0.00 -0.01 0.00
H16 -1.19 -1.17 -1.77 0.00 -0.01 -0.01
H17 -1.08 -2.36 0.41 -0.01 0.01 -0.01
H18 -1.24 -0.83 1.28 0.00 -0.01 -0.02
H19 3.32 -0.62 0.75 0.00 0.00 -0.01
H20 2.55 0.94 0.46 0.01 0.00 0.00
H21 2.59 0.52 3.08 0.00 0.00 0.00

C=CN(C)CSC:

Energy above the relaxed shape: 6.44 eV

atom x y z Fx Fy Fz
C1 1.62 -1.62 -0.52 0.48 10.00 6.89
C2 1.13 -0.37 -0.04 0.70 0.15 -3.98
N3 0.15 0.32 -0.83 7.78 4.84 8.74
C4 -0.34 -0.22 -1.87 -6.20 -6.02 -0.22
C5 -0.28 1.45 0.00 -11.35 -7.37 -10.51
S6 -1.71 1.02 0.81 -2.38 -0.24 2.11
C7 -1.03 0.11 2.22 2.60 -1.36 -0.14
H8 2.43 -1.81 0.02 3.66 -1.77 2.01
H9 1.26 -2.21 -1.11 -4.08 -5.74 -6.21
H10 1.66 0.50 0.54 -0.48 -2.80 -0.40
H11 -1.19 0.27 -2.20 -1.12 1.22 -1.49
H12 0.27 -0.76 -2.53 1.17 -0.19 -1.14
H13 -0.98 -1.15 -1.23 0.75 0.67 -2.52
H14 -0.78 2.23 -0.83 0.59 -1.75 1.55
H15 0.28 2.07 0.23 10.13 8.79 5.02
H16 -0.44 -0.92 1.84 -1.28 2.98 1.04
H17 -0.30 0.91 2.68 -1.12 -2.02 -0.34
H18 -1.78 -0.24 2.94 0.17 0.61 -0.41

C[S@@](=O)CC(=O)OC[S@](C)=O:

Energy above the relaxed shape: 1.01 eV

atom x y z Fx Fy Fz
C1 -2.43 -0.99 -0.22 -0.29 -3.18 -1.31
S2 -2.00 0.74 -0.21 -0.30 -0.72 0.82
O3 -3.29 1.41 0.05 0.19 0.46 -0.02
C4 -1.16 0.66 1.50 -0.50 2.25 -0.99
C5 0.08 -0.10 1.51 0.30 3.54 -2.36
O6 0.24 -1.17 1.88 0.40 -4.80 2.18
O7 1.06 0.61 0.86 0.87 0.59 -0.74
C8 2.22 -0.15 0.48 -1.63 -1.09 2.07
S9 2.05 -0.79 -1.20 -3.05 -2.75 0.36
C10 1.89 0.74 -2.00 1.42 2.08 0.27
O11 0.61 -1.47 -1.29 3.28 1.71 0.26
H12 -3.01 -1.28 -1.18 0.75 1.10 1.54
H13 -1.55 -1.68 -0.30 -0.40 1.10 0.21
H14 -3.02 -1.35 0.66 0.41 0.96 -0.68
H15 -1.01 1.76 1.70 -0.10 -1.07 0.02
H16 -1.90 0.22 2.12 -0.70 -0.29 0.73
H17 3.09 0.49 0.53 0.30 0.18 0.08
H18 2.22 -1.01 1.26 0.64 1.00 -1.73
H19 1.12 1.34 -1.52 -0.29 -0.14 -0.19
H20 2.87 1.33 -1.88 -1.14 -0.93 -0.28
H21 1.71 0.56 -3.05 -0.15 -0.02 -0.23

C=CO[C@H](S)/C=C\c1ccco1:

Energy above the relaxed shape: 2.06 eV

atom x y z Fx Fy Fz
C1 0.91 -2.10 2.45 -2.99 -2.53 1.98
C2 1.78 -1.18 2.46 5.86 4.81 -1.08
O3 2.16 -0.21 1.41 -0.78 -2.64 1.95
C4 1.35 -0.33 0.26 -3.55 1.99 2.05
S5 1.61 -1.61 -0.87 0.59 -2.88 0.20
C6 1.52 0.98 -0.42 -0.76 0.44 -0.49
C7 0.58 1.72 -1.02 0.43 -1.65 0.39
C8 -0.75 1.31 -1.21 -5.51 -0.49 -1.16
C9 -1.60 0.14 -1.24 9.40 -1.12 1.38
C10 -2.81 0.46 -1.54 -8.08 -2.16 -0.35
C11 -2.99 1.78 -1.57 3.49 1.77 -0.87
O12 -1.70 2.34 -1.53 0.40 -0.36 1.14
H13 0.79 -2.64 3.40 0.29 0.10 -0.62
H14 0.07 -2.17 1.83 -0.63 -0.23 -1.18
H15 2.58 -1.04 3.22 -1.13 -0.30 -0.65
H16 0.23 -0.39 0.65 2.03 0.14 -0.84
H17 1.46 -2.66 0.08 0.18 1.24 -1.33
H18 2.49 1.39 -0.35 1.19 0.32 0.04
H19 0.84 2.62 -1.50 0.32 1.19 -0.26
H20 -1.09 -0.85 -1.15 -0.95 0.66 -0.04
H21 -3.69 -0.27 -1.59 1.36 1.06 -0.04
H22 -3.72 2.46 -1.84 -1.14 0.64 -0.21

CS(=O)(=O)[C@H]1CC[C@H](C#N)C1=O:

Energy above the relaxed shape: 1.76 eV

atom x y z Fx Fy Fz
C1 -0.48 -2.80 0.62 -3.60 -0.10 1.81
S2 -0.65 -1.60 -0.58 -0.83 1.19 -2.64
O3 -1.95 -0.95 -0.52 0.87 -0.67 0.56
O4 -0.23 -2.16 -1.82 -0.17 -0.63 -0.45
C5 0.55 -0.39 -0.24 3.26 -2.92 5.24
C6 0.76 0.65 -1.20 -2.22 1.71 -2.14
C7 -0.31 1.72 -0.79 0.53 1.66 -1.54
C8 -0.18 1.76 0.69 -3.91 -1.19 1.96
C9 0.79 2.62 1.18 8.78 5.59 1.81
N10 1.82 3.29 1.40 -6.26 -3.96 -1.15
C11 0.09 0.31 1.16 1.46 2.21 -6.53
O12 0.05 -0.12 2.21 -0.36 -2.18 4.80
H13 -1.32 -3.53 0.42 0.68 0.73 0.05
H14 -0.69 -2.35 1.61 0.28 -0.26 -0.40
H15 0.40 -3.32 0.59 2.36 -0.93 -0.24
H16 1.58 -0.99 0.03 -2.49 1.16 -0.64
H17 1.74 1.10 -1.24 0.20 -0.20 0.22
H18 0.45 0.28 -2.18 0.48 0.06 -0.36
H19 -0.02 2.72 -1.20 -0.30 -0.88 0.21
H20 -1.35 1.53 -1.11 0.80 -0.37 0.23
H21 -1.11 2.00 1.27 0.46 -0.01 -0.79

O=C(C[C@H]1CO1)SC[N+](=O)[O-]:

Energy above the relaxed shape: 0.60 eV

atom x y z Fx Fy Fz
O1 1.19 0.72 -0.20 -0.24 -0.48 -0.24
C2 0.25 0.05 0.12 -1.12 -0.55 0.19
C3 -0.46 -1.08 -0.69 9.11 2.41 -3.45
C4 -0.43 -0.61 -2.16 -1.05 -0.54 1.03
C5 -1.51 -1.10 -3.02 -0.02 0.07 -0.13
O6 -1.56 0.22 -2.47 -0.03 0.07 -0.21
S7 -0.61 0.26 1.68 0.13 0.15 0.13
C8 0.46 1.48 2.39 -0.03 0.00 0.07
N9 1.63 0.90 3.15 -0.02 -0.03 -0.02
O10 2.02 -0.22 2.87 0.00 0.03 0.01
O11 2.13 1.65 3.98 0.02 0.01 0.02
H12 0.34 -1.90 -0.64 -1.25 0.57 0.18
H13 -1.32 -1.34 -0.36 -5.59 -1.63 2.11
H14 0.49 -0.29 -2.62 0.08 -0.10 0.35
H15 -1.36 -1.14 -4.09 -0.03 0.01 -0.03
H16 -2.24 -1.79 -2.61 0.02 0.00 -0.02
H17 0.91 2.08 1.60 -0.01 0.01 0.00
H18 -0.08 2.10 3.10 0.01 0.02 0.01

S=C(NBr)NCCl:

Energy above the relaxed shape: 1.58 eV

atom x y z Fx Fy Fz
S1 1.49 -1.16 -1.33 -2.22 1.64 1.23
C2 -0.06 -0.50 -0.61 2.95 -7.59 -4.88
N3 -1.09 -1.32 -1.05 -1.28 2.14 1.03
Br4 -2.66 -1.26 0.05 -0.23 0.12 -0.06
N5 -0.16 0.39 0.25 -6.47 2.32 2.42
C6 0.94 1.10 0.58 3.28 0.57 5.00
Cl7 0.39 2.36 1.84 0.45 -0.70 -0.96
H8 -0.99 -2.30 -1.21 1.15 -0.14 -0.15
H9 -1.17 0.72 0.59 2.91 -1.07 -0.78
H10 1.33 1.60 -0.24 1.13 1.06 -1.24
H11 1.74 0.42 1.17 -1.68 1.65 -1.63

C#CCC(=O)CCC(=O)C(F)F:

Energy above the relaxed shape: 0.98 eV

atom x y z Fx Fy Fz
C1 -1.44 -3.71 -0.98 3.12 1.41 1.59
C2 -0.45 -3.18 -0.44 -3.05 -1.30 -1.52
C3 0.65 -2.41 0.18 -0.93 -0.04 -3.47
C4 0.72 -0.94 -0.36 4.10 -1.20 1.08
O5 1.87 -0.52 -0.57 -2.74 -0.20 0.06
C6 -0.53 -0.16 -0.50 0.68 -1.32 -2.53
C7 -0.24 1.29 -0.46 1.29 -0.16 -2.63
C8 0.20 1.70 0.85 0.44 0.67 3.64
O9 0.25 0.93 1.83 0.13 1.63 -1.91
C10 0.44 3.27 1.09 -0.74 -2.20 -0.77
F11 -0.77 3.84 0.91 0.02 0.25 -0.15
F12 1.26 3.73 0.09 -0.29 0.02 1.30
H13 -2.20 -4.29 -1.46 0.07 0.16 0.10
H14 0.52 -2.41 1.18 -0.65 0.44 3.26
H15 1.56 -2.96 0.04 0.64 0.28 -0.49
H16 -1.25 -0.54 0.19 -0.74 -0.04 0.51
H17 -0.81 -0.51 -1.55 -0.30 0.72 1.24
H18 0.56 1.53 -1.25 -0.88 -0.30 1.34
H19 -1.07 1.86 -0.79 -0.97 0.80 -0.05
H20 0.71 3.42 2.14 0.80 0.37 -0.61